## Bond strengths (calculated, isolated molecules, 298.15 K, ±0.02 eV)

### O=[N+]([O-])c1cccc(S(=O)(=O)NCF)c1

bond  radicals formed                                              bond dissociation enthalpy (eV)
C-S   O=[N+]([O-])c1c[c]ccc1 + O=[S](=O)NCF                        3.665
N-S   O=[N+]([O-])c1cccc([S](=O)=O)c1 + [NH]CF                     3.245
C-N   [NH]S(=O)(=O)c1cccc([N+](=O)[O-])c1 + [CH2]F                 4.153
C-F   [CH2]NS(=O)(=O)c1cccc([N+](=O)[O-])c1 + fluorine atom ([F])  4.849
C-H   O=[N+]([O-])c1[c]ccc(S(=O)(=O)NCF)c1 + hydrogen atom ([H])   5.031
C-H   O=[N+]([O-])c1c[c]cc(S(=O)(=O)NCF)c1 + hydrogen atom ([H])   4.947
C-H   O=[N+]([O-])c1cc[c]c(S(=O)(=O)NCF)c1 + hydrogen atom ([H])   4.993
N-H   O=[N+]([O-])c1cccc(S(=O)(=O)[N]CF)c1 + hydrogen atom ([H])   4.592
C-H   O=[N+]([O-])c1cccc(S(=O)(=O)N[CH]F)c1 + hydrogen atom ([H])  4.356
C-H   O=[N+]([O-])c1[c]c(S(=O)(=O)NCF)ccc1 + hydrogen atom ([H])   5.077
C-N   O=[N+][O-] + O=S(=O)(NCF)c1c[c]ccc1                          3.122

### O=C(F)CCCl

bond  radicals formed                      bond dissociation enthalpy (eV)
C-F   O=[C]CCCl + fluorine atom ([F])      5.260
C-C   O=[C]F + [CH2]CCl                    4.121
C-C   [CH2]C(=O)F + [CH2]Cl                3.631
C-Cl  [CH2]CC(=O)F + chlorine atom ([Cl])  3.621
C-H   O=C(F)[CH]CCl + hydrogen atom ([H])  4.130
C-H   O=C(F)C[CH]Cl + hydrogen atom ([H])  4.253